Computed bonds broken and formed (isolated molecules, 298.15 K, bond dissociation enthalpies in kcal/mol, ±0.5 kcal/mol)

CCc1cncc(F)c1 + chloromethane (CCl) -> fluoromethane (CF) + CCc1cncc(Cl)c1; broken F-C in CCc1cncc(F)c1 125.4, C-Cl in chloromethane (CCl) 83.6; formed F-C in fluoromethane (CF) 110.3, C-Cl in CCc1cncc(Cl)c1 96.5; ΔH 209.0 - 206.8 = 2.2 kcal/mol